Conformers of NC(=O)Nc1nc(C=O)c(COC2(N)CCCC2)[nH]1, computed (isolated molecules, atoms numbered as in the SMILES, hydrogens last, ±0.4 kJ/mol):

conformer  shape                                                                                                                                                            relative energy (kJ/mol)
1          H20-N1-C2-O3 156°; N1-C2-N4-C5 -177°; C2-N4-C5-N6 177°; N6-C7-C8-O9 172°; C7-C10-C11-O12 120°; hydrogen bond N14-H···O9 2.25 Å; hydrogen bond N19-H···O3 2.05 Å  0.00
2          H20-N1-C2-O3 -154°; N1-C2-N4-C5 178°; C2-N4-C5-N6 -178°; N6-C7-C8-O9 -178°; C7-C10-C11-O12 165°; hydrogen bond N19-H···O3 2.09 Å                                 5.17
3          H20-N1-C2-O3 14°; N1-C2-N4-C5 -177°; C2-N4-C5-N6 177°; N6-C7-C8-O9 179°; C7-C10-C11-O12 -171°; hydrogen bond N19-H···O3 2.09 Å                                   5.26
4          H20-N1-C2-O3 176°; N1-C2-N4-C5 3°; C2-N4-C5-N6 1°; N6-C7-C8-O9 176°; C7-C10-C11-O12 -130°; hydrogen bond N1-H···N6 1.97 Å; hydrogen bond N19-H···N14 1.93 Å      6.73
5          H20-N1-C2-O3 -14°; N1-C2-N4-C5 177°; C2-N4-C5-N6 -178°; N6-C7-C8-O9 178°; C7-C10-C11-O12 -168°; hydrogen bond N19-H···O3 2.09 Å                                  8.08